# Tautomers (calculated, isolated molecules, 298.15 K, from a machine-learned potential, ±0.5 kcal/mol)

tautomer A: tautomer B | ΔH (A to B) (kcal/mol) | ΔG (A to B) (kcal/mol) | B at equilibrium (%)
- C#CC(O)=CC(=O)CS(C)=O: C#CC(=O)C=C(O)CS(C)=O | 0.5 | 0.5 | 29
- C#CC(O)=CC(=O)CS(C)=O: C#CC(=O)CC(=O)CS(C)=O | 3.1 | 2.3 | 2
- C#CC(O)=CC(=O)CS(C)=O: C#CC(=O)CC(O)=CS(C)=O | 7.9 | 7.4 | <1
- C#CC(O)=CC(=O)CS(C)=O: C#CC(O)=CC(O)=CS(C)=O | 7.1 | 7.4 | <1
- CC(CC=O)CCC=O: CC(C=CO)CCC=O | 9.4 | 8.6 | <1
- CC(CC=O)CCC=O: CC(CC=O)CC=CO | 5.4 | 6.4 | <1
- CC(CC=O)CCC=O: CC(C=CO)CC=CO | 16.8 | 17.0 | <1